## Calculated geometry and vibrations (isolated molecules, Å, at the energy minimum)

### C=CC[C@@H]1C[C@H]1/C=C/CN, C9H15N

25
C=CC[C@@H]1C[C@H]1/C=C/CN C9H15N
H -0.87 -0.23 1.61
H 2.45 -2.02 -1.00
H -0.52 -2.02 -0.13
H -0.98 -0.28 3.45
H 1.70 0.08 0.11
N -1.86 3.35 -0.78
H -0.73 -0.09 -1.82
H -0.58 3.33 -2.40
C 0.52 -1.77 0.06
C -1.08 2.60 -1.77
C -0.01 0.42 -1.18
H 0.63 2.27 -0.42
C 1.42 -1.73 -1.13
H -2.52 3.96 -1.25
H -1.69 1.96 -2.42
C 0.96 -0.44 -0.49
H -2.40 2.71 -0.21
H 2.12 -2.01 1.44
C -0.54 -0.66 2.54
C 0.37 -1.63 2.58
C 1.05 -2.24 1.39
H 1.00 -1.96 -2.10
C -0.07 1.75 -1.07
H 0.98 -3.33 1.45
H 0.67 -2.03 3.54

Harmonic vibrations (cm^-1): 36, 65, 88, 111, 152, 168, 184, 273, 300, 322, 355, 416, 464, 514, 554, 597, 788, 818, 852, 864, 892, 927, 939, 946, 960, 970, 989, 1026, 1042, 1046, 1062, 1103, 1120, 1137, 1161, 1168, 1214, 1224, 1249, 1279, 1313, 1324, 1328, 1348, 1382, 1424, 1453, 1456, 1478, 1506, 1513, 1654, 1691, 1724, 2988, 3010, 3043, 3057, 3118, 3137, 3144, 3148, 3151, 3155, 3158, 3229, 3240, 3500, 3590
Zero-point energy: 584 kJ/mol
Entropy at 298.15 K (vibrations below 60 cm^-1 counted as 60): 441.6 J/(mol K)
Rotational constants (GHz): 2.035, 0.647, 0.513

### O=Cc1ccnc2c1ncc1nc(CCO)nnc12, C12H9N5O2

28
O=Cc1ccnc2c1ncc1nc(CCO)nnc12 C12H9N5O2
N 1.92 0.58 -1.72
H 3.79 -0.16 -3.17
C -3.83 1.89 2.35
H -3.09 0.33 3.17
H 1.55 -4.44 -0.43
N -1.76 0.21 1.52
C 1.64 -3.40 -0.71
H -2.74 3.29 1.10
C 2.63 -3.00 -1.62
C 0.09 1.03 -0.23
C -1.61 1.52 1.16
H 3.31 -3.72 -2.06
C -2.53 2.50 1.82
H 1.18 2.47 -1.44
N 0.78 -2.57 -0.14
C -0.03 -0.31 0.13
C 3.77 -1.23 -2.94
O -3.63 1.07 3.47
H -4.48 2.70 2.67
C 1.83 -0.76 -1.38
N -0.98 -0.71 1.01
C 2.72 -1.67 -1.96
O 4.55 -2.02 -3.43
N -0.71 1.97 0.30
C 1.10 1.42 -1.18
C 0.87 -1.27 -0.47
H -4.33 1.34 1.54
H -2.00 2.96 2.65

Harmonic vibrations (cm^-1): 20, 45, 67, 101, 106, 155, 164, 182, 210, 242, 260, 292, 338, 352, 406, 426, 476, 495, 506, 530, 555, 576, 583, 596, 616, 675, 728, 745, 792, 811, 853, 857, 879, 884, 912, 941, 956, 971, 1002, 1029, 1064, 1075, 1097, 1110, 1122, 1214, 1218, 1239, 1263, 1269, 1308, 1312, 1349, 1360, 1384, 1401, 1408, 1424, 1446, 1459, 1480, 1502, 1514, 1544, 1567, 1607, 1627, 1640, 1750, 3014, 3043, 3046, 3102, 3107, 3172, 3181, 3211, 3769
Zero-point energy: 537 kJ/mol
Entropy at 298.15 K (vibrations below 60 cm^-1 counted as 60): 513.8 J/(mol K)
Rotational constants (GHz): 1.211, 0.186, 0.162

### COC(=O)[C@@H]1[C@@H](C#N)[C@@H]2S[C@@H](C(C)C)C[C@@H]21, C12H17NO2S

33
COC(=O)[C@@H]1[C@@H](C#N)[C@@H]2S[C@@H](C(C)C)C[C@@H]21 C12H17NO2S
C -0.55 0.21 1.76
C -1.34 2.00 0.76
H 3.16 -0.52 0.38
H -1.04 2.12 -0.28
C 0.47 -0.62 0.98
H -3.64 -3.09 -0.52
H -0.16 2.25 2.63
O -2.84 -1.37 0.14
H 1.84 -2.36 -0.63
C -2.20 -0.24 -0.19
H -0.72 -0.19 2.76
H 2.67 0.97 -2.24
H 4.21 0.26 -1.76
N -2.90 3.96 1.51
H -0.01 -1.45 0.46
C -2.21 3.10 1.15
H 1.61 -1.41 -2.10
H -2.73 0.56 1.71
O -1.90 0.05 -1.32
C -3.12 -2.25 -0.95
H 3.53 1.61 -0.85
S 1.49 1.83 0.95
C 1.22 0.29 0.01
H 0.59 0.52 -0.85
C -1.88 0.58 1.03
C 2.28 -1.59 -1.26
C 2.54 -0.29 -0.50
H 3.22 -1.99 -1.66
H -2.19 -2.57 -1.42
C -0.13 1.70 1.70
C 3.28 0.70 -1.38
H 1.19 -1.04 1.69
H -3.73 -1.74 -1.69

Harmonic vibrations (cm^-1): 30, 46, 60, 71, 90, 117, 130, 156, 160, 199, 226, 235, 244, 258, 313, 334, 352, 362, 386, 415, 461, 476, 512, 524, 548, 668, 708, 735, 786, 823, 854, 876, 905, 934, 937, 956, 967, 984, 995, 1006, 1050, 1055, 1091, 1109, 1136, 1143, 1158, 1168, 1185, 1200, 1207, 1214, 1222, 1235, 1244, 1262, 1279, 1306, 1323, 1346, 1356, 1364, 1397, 1407, 1414, 1426, 1481, 1486, 1492, 1497, 1500, 1508, 1512, 1518, 1787, 2288, 3019, 3030, 3032, 3039, 3045, 3066, 3090, 3099, 3103, 3108, 3112, 3116, 3118, 3121, 3131, 3150, 3185
Zero-point energy: 722 kJ/mol
Entropy at 298.15 K (vibrations below 60 cm^-1 counted as 60): 546.6 J/(mol K)
Rotational constants (GHz): 0.559, 0.414, 0.276

### COC(=O)[C@@H]1[C@@H](C#N)[C@H]2S[C@H](C(C)C)C[C@H]21, C12H17NO2S

33
COC(=O)[C@@H]1[C@@H](C#N)[C@H]2S[C@H](C(C)C)C[C@H]21 C12H17NO2S
C 0.94 -0.34 0.68
H 0.14 1.25 -3.13
H 1.25 1.12 3.02
C -0.30 -0.30 3.46
H 1.93 -0.32 1.15
C 0.11 0.81 1.25
C -0.24 -3.57 -3.28
H 0.31 -1.17 3.21
H 0.80 -3.61 -3.61
H -0.52 -4.49 -2.78
N -2.34 2.54 -1.66
H 1.93 -0.64 -1.24
O -0.40 -2.53 -2.31
C -0.16 1.18 -2.09
C -0.10 -1.30 -2.74
C 0.20 0.97 2.77
C 1.05 1.41 -1.13
C -0.22 -0.30 -1.64
O 0.27 -1.06 -3.86
H -0.88 -3.39 -4.14
H -1.65 2.06 2.98
H -0.94 0.70 0.98
H 1.92 1.84 -1.62
H 0.48 -1.30 0.88
H -1.33 -0.51 3.18
H -0.26 -0.17 4.54
C -1.36 1.95 -1.86
H -0.54 2.27 4.33
S 0.77 2.29 0.41
C 1.08 -0.11 -0.81
H -0.24 3.10 2.81
C -0.60 2.17 3.25
H -1.08 -0.54 -1.01

Harmonic vibrations (cm^-1): 10, 28, 56, 70, 82, 125, 126, 149, 158, 191, 225, 231, 241, 276, 287, 339, 344, 360, 375, 398, 445, 496, 510, 563, 621, 664, 696, 716, 742, 807, 866, 878, 914, 933, 946, 952, 975, 987, 995, 1018, 1039, 1057, 1081, 1096, 1137, 1147, 1164, 1185, 1186, 1192, 1208, 1211, 1215, 1231, 1250, 1268, 1281, 1300, 1324, 1331, 1354, 1359, 1396, 1408, 1414, 1427, 1479, 1481, 1492, 1497, 1500, 1508, 1512, 1518, 1791, 2290, 3010, 3026, 3030, 3034, 3039, 3069, 3092, 3094, 3096, 3103, 3109, 3109, 3118, 3121, 3126, 3153, 3186
Zero-point energy: 722 kJ/mol
Entropy at 298.15 K (vibrations below 60 cm^-1 counted as 60): 548.6 J/(mol K)
Rotational constants (GHz): 0.739, 0.306, 0.255

### N#C[C@@H](NO)O[C@@H]1CC[C@H]1C=O, C7H10N2O3

22
N#C[C@@H](NO)O[C@@H]1CC[C@H]1C=O C7H10N2O3
C 1.74 0.84 -0.81
H 0.07 -0.50 2.69
H 0.80 1.46 1.00
H 2.45 0.12 2.26
O -2.02 -1.56 -1.67
C -1.91 0.46 -0.55
H -0.64 -0.19 -1.99
H 0.52 -2.10 2.05
H 0.11 -1.26 -0.25
N -1.03 2.94 -0.75
H 2.62 1.50 -0.77
N -1.65 -0.19 -1.81
H -2.99 0.47 -0.38
C 1.89 -0.37 1.48
O 1.36 0.39 -1.87
H 2.53 -1.07 0.95
H -2.63 -1.68 -2.40
C -1.43 1.86 -0.69
C -0.03 -0.52 0.54
C 1.09 0.53 0.50
O -1.38 -0.12 0.62
C 0.54 -1.03 1.87

Harmonic vibrations (cm^-1): 66, 79, 107, 113, 142, 158, 188, 212, 252, 304, 317, 368, 388, 453, 512, 550, 566, 685, 717, 784, 829, 902, 904, 940, 943, 962, 1019, 1038, 1080, 1088, 1117, 1142, 1158, 1216, 1221, 1247, 1259, 1272, 1287, 1321, 1362, 1376, 1399, 1416, 1422, 1491, 1511, 1548, 1759, 2293, 2957, 3058, 3077, 3082, 3085, 3115, 3145, 3156, 3445, 3831
Zero-point energy: 457 kJ/mol
Entropy at 298.15 K (vibrations below 60 cm^-1 counted as 60): 450.4 J/(mol K)
Rotational constants (GHz): 1.166, 0.822, 0.713

### N#C[C@@H](NO)O[C@H]1CC[C@@H]1C=O, C7H10N2O3

22
N#C[C@@H](NO)O[C@H]1CC[C@@H]1C=O C7H10N2O3
C -0.21 -0.48 -0.61
H -0.66 -2.25 -1.92
O 1.41 0.22 2.44
H 1.28 1.87 1.41
N -0.50 1.90 0.76
O 0.78 2.50 0.87
C 0.78 -0.59 1.80
C -0.82 1.81 -0.65
C 0.97 -0.84 0.34
C -2.29 1.62 -0.73
H 0.88 -1.41 -2.21
H 1.87 -0.34 -0.01
H 1.77 -2.83 -0.35
H -0.01 -1.19 2.29
C 0.15 -1.70 -1.46
H -1.14 2.55 1.20
H -1.17 -0.61 -0.10
C 0.85 -2.28 -0.21
O -0.14 0.76 -1.28
N -3.43 1.46 -0.79
H 0.16 -2.87 0.40
H -0.54 2.70 -1.20

Harmonic vibrations (cm^-1): 54, 76, 106, 132, 167, 171, 199, 236, 269, 304, 355, 394, 437, 472, 518, 561, 596, 632, 701, 792, 850, 904, 916, 944, 949, 967, 1009, 1055, 1079, 1105, 1118, 1138, 1176, 1203, 1224, 1239, 1255, 1270, 1271, 1319, 1341, 1391, 1415, 1425, 1463, 1491, 1505, 1511, 1756, 2291, 2935, 3041, 3069, 3074, 3083, 3102, 3142, 3152, 3486, 3663
Zero-point energy: 458 kJ/mol
Entropy at 298.15 K (vibrations below 60 cm^-1 counted as 60): 445.3 J/(mol K)
Rotational constants (GHz): 1.177, 0.826, 0.580